# Computed geometry and vibrations (gas phase, Å, at the energy minimum)

## C[C@@H]1C[C@H](CO)CCS[C@H]1S, C8H16OS2

Harmonic vibrations (cm^-1): 47, 92, 112, 164, 180, 211, 222, 245, 268, 273, 284, 303, 333, 360, 420, 446, 471, 511, 526, 669, 711, 781, 805, 841, 878, 894, 923, 958, 1003, 1012, 1035, 1065, 1078, 1112, 1117, 1142, 1166, 1167, 1219, 1232, 1257, 1266, 1297, 1321, 1328, 1337, 1371, 1380, 1387, 1408, 1410, 1419, 1421, 1459, 1480, 1493, 1506, 1507, 1514, 2694, 3002, 3009, 3011, 3017, 3028, 3031, 3051, 3062, 3075, 3081, 3083, 3105, 3107, 3116, 3842
Zero-point energy: 146.0 kcal/mol
Entropy at 298.15 K (vibrations below 60 cm^-1 counted as 60): 459.5 J/(mol K)
Rotational constants (GHz): 1.006, 0.610, 0.540

27
C[C@@H]1C[C@H](CO)CCS[C@H]1S
H 0.0149 -0.5584 3.4276
O 0.8626 -0.8516 3.0883
C -1.1931 -1.4145 -1.4403
S -0.5856 0.0022 -2.3809
C -0.7846 1.3779 -1.2190
H -0.7102 2.2440 -1.8752
H -0.7911 -2.8074 0.1024
C -0.0002 -0.9281 0.7872
H 1.8491 2.0454 -1.5287
H -2.1758 -1.1528 -1.0484
H -0.9487 -0.5015 1.1356
H 1.5881 0.4544 1.1751
C 0.6191 -1.6789 1.9614
H -0.1776 1.9692 0.7454
H 1.5814 -0.1780 -0.4633
H -0.0150 -2.5262 2.2385
H 1.0011 3.4362 -0.8395
S -2.4244 1.4709 -0.4289
C -0.2962 -1.9304 -0.3276
H -1.3337 -2.1854 -2.1984
H 2.1812 2.5482 0.1300
H 1.5937 -2.0750 1.6717
H 0.6505 -2.2759 -0.7511
H -3.1408 1.3664 -1.5554
C 0.9378 0.1977 0.3368
C 0.3008 1.5066 -0.1244
C 1.3968 2.4449 -0.6190

## OC[C@@H]1CCOCC[C@@H]1CN(B(O)O)[C@H]1CCNCS1, C12H25BN2O4S

Harmonic vibrations (cm^-1): 32, 34, 41, 62, 80, 84, 116, 129, 146, 166, 187, 200, 223, 242, 246, 260, 290, 312, 325, 347, 372, 383, 398, 407, 429, 445, 457, 493, 508, 526, 550, 574, 605, 631, 656, 678, 703, 719, 772, 788, 800, 836, 853, 862, 884, 887, 930, 935, 959, 983, 1002, 1010, 1019, 1044, 1058, 1065, 1072, 1074, 1088, 1108, 1116, 1140, 1150, 1157, 1168, 1173, 1199, 1207, 1219, 1234, 1246, 1276, 1286, 1300, 1306, 1310, 1320, 1324, 1346, 1351, 1358, 1366, 1382, 1389, 1390, 1398, 1401, 1402, 1410, 1416, 1422, 1430, 1435, 1474, 1480, 1481, 1487, 1492, 1496, 1503, 1508, 1520, 1522, 1526, 2993, 3012, 3015, 3021, 3027, 3034, 3037, 3038, 3040, 3048, 3049, 3062, 3071, 3072, 3080, 3084, 3092, 3094, 3098, 3098, 3135, 3514, 3694, 3842, 3876
Zero-point energy: 246.9 kcal/mol
Entropy at 298.15 K (vibrations below 60 cm^-1 counted as 60): 611.4 J/(mol K)
Rotational constants (GHz): 0.553, 0.184, 0.171

45
OC[C@@H]1CCOCC[C@@H]1CN(B(O)O)[C@H]1CCNCS1
H -0.9348 0.3791 4.3293
H -1.9142 -0.7531 -2.6566
O -0.2995 -1.5933 2.9462
H -0.8203 3.2805 4.1682
H 0.7696 1.6060 -1.7564
H -2.1330 -0.2944 -0.4165
H 1.7112 0.7304 -2.9633
H -0.6338 0.3662 -3.0737
H 0.4032 -0.9800 3.1969
C 2.1965 -1.5538 -1.6536
C 1.2432 -0.4374 -1.1973
O 2.7200 1.5112 -1.3225
H -2.7349 3.0857 2.7632
C -1.0548 2.3955 1.6119
H 2.4225 -2.2151 -0.8132
C -0.3268 -1.6506 -3.7317
C -1.9846 2.2978 2.8142
H 3.1509 -1.1087 -1.9501
H 3.4818 0.9522 -1.4873
N -0.6669 0.0003 1.0571
O -1.7022 -2.1441 1.1523
H 0.9845 -3.1731 -2.4068
H 1.4494 -0.2711 -0.1373
S 0.9483 1.1667 3.0282
N -1.3049 2.3936 4.1010
C -0.2467 -0.8046 -1.3003
H 0.7121 1.5326 0.7635
H -1.0810 1.0796 -0.6830
C -0.8262 -0.6452 -2.7088
C 1.6932 -2.4330 -2.7909
C -0.0436 1.2452 1.5001
C 1.5753 0.8840 -1.8907
H -0.4990 3.3351 1.6570
C -1.0987 0.0429 -0.3432
O 1.0830 -1.7095 -3.8453
H -0.6971 -1.3860 -4.7215
H 0.1558 1.4392 5.2363
B -0.8664 -1.2274 1.7547
C -0.3828 1.3163 4.2992
H -2.5164 1.3435 2.7929
H -1.6580 2.4195 0.7030
H -0.7098 -2.6478 -3.4846
H -1.7265 -2.9502 1.6699
H 2.5311 -2.9796 -3.2249
H -0.3686 -1.8452 -0.9857

## NCCCC(N)=O, C4H10N2O

Harmonic vibrations (cm^-1): 67, 132, 194, 198, 294, 316, 435, 483, 511, 552, 657, 753, 760, 848, 873, 916, 980, 1039, 1060, 1111, 1137, 1172, 1224, 1300, 1312, 1339, 1387, 1411, 1435, 1487, 1498, 1529, 1639, 1658, 1766, 3012, 3035, 3072, 3075, 3094, 3133, 3494, 3526, 3577, 3687
Zero-point energy: 94.6 kcal/mol
Entropy at 298.15 K (vibrations below 60 cm^-1 counted as 60): 361.5 J/(mol K)
Rotational constants (GHz): 4.227, 1.876, 1.548

17
NCCCC(N)=O
C 0.0877 1.2960 0.1086
H 2.1871 0.0274 -0.9133
H -1.4942 -2.4454 0.4489
O -2.7054 -0.2729 0.5452
C -0.9163 0.5863 -0.8045
H 0.6271 2.0387 -0.4843
H -1.6482 1.3052 -1.1652
N 1.7253 -0.5222 -0.1987
H -0.4510 1.8409 0.8844
H 1.8087 0.9725 1.3386
C -1.6764 -0.4958 -0.0664
H -0.3996 0.1554 -1.6607
N -1.1117 -1.7324 -0.1467
H -0.1422 -1.7892 -0.4215
H 0.5708 -0.2634 1.5056
C 1.0883 0.3666 0.7811
H 2.4500 -1.0677 0.2490

## COc1c[nH]c(S)n1, C4H6N2OS

Harmonic vibrations (cm^-1): 72, 140, 161, 178, 202, 335, 344, 468, 516, 553, 652, 683, 714, 728, 949, 981, 1008, 1088, 1104, 1187, 1213, 1222, 1337, 1360, 1445, 1474, 1496, 1509, 1518, 1621, 2682, 3049, 3124, 3165, 3298, 3673
Zero-point energy: 64.7 kcal/mol
Entropy at 298.15 K (vibrations below 60 cm^-1 counted as 60): 374.6 J/(mol K)
Rotational constants (GHz): 4.142, 1.051, 0.848

14
COc1c[nH]c(S)n1
S 2.6412 1.4355 1.1871
H -2.3499 1.2843 -0.0507
N 0.2216 0.6810 0.1083
N 1.4753 -0.9902 0.8278
C -0.4291 -0.4983 -0.0811
O -1.6532 -0.5842 -0.6295
C 0.3158 -1.5649 0.3600
C -2.2553 0.6674 -0.9426
H -1.6666 1.2068 -1.6822
H 0.1248 -2.6198 0.3882
H 2.2677 -1.4615 1.2242
H -3.2347 0.4267 -1.3416
C 1.3784 0.3490 0.6561
H 3.1638 1.6683 -0.0238

## O[C@@H]1CC[C@H]1Cc1ccccc1, C11H14O

Harmonic vibrations (cm^-1): 26, 48, 71, 146, 190, 234, 279, 310, 371, 410, 433, 468, 530, 590, 607, 629, 711, 758, 787, 824, 837, 858, 883, 925, 936, 951, 986, 1004, 1019, 1028, 1050, 1062, 1066, 1110, 1143, 1163, 1171, 1185, 1198, 1209, 1232, 1236, 1249, 1258, 1292, 1328, 1335, 1339, 1362, 1396, 1437, 1486, 1488, 1492, 1509, 1533, 1632, 1654, 3023, 3031, 3053, 3063, 3074, 3080, 3127, 3138, 3167, 3170, 3185, 3194, 3207, 3830
Zero-point energy: 141.2 kcal/mol
Entropy at 298.15 K (vibrations below 60 cm^-1 counted as 60): 432.8 J/(mol K)
Rotational constants (GHz): 2.322, 0.461, 0.422

26
O[C@@H]1CC[C@H]1Cc1ccccc1
H 3.2629 -1.3166 1.6745
C -0.5148 -0.9704 -2.0162
H 2.4910 1.3677 1.4790
H 1.5066 0.8199 3.7141
H -3.6942 1.1472 -1.5015
H -3.8002 -0.9266 -2.8491
C -1.6008 0.9504 -1.0790
C -2.8055 0.5492 -1.6468
H -1.5580 1.8620 -0.4965
C -2.8663 -0.6157 -2.4030
H -0.7632 -0.2187 2.1418
C 2.2384 0.3173 1.6286
C -1.7156 -1.3753 -2.5870
H 0.8767 1.6839 -0.4684
H -0.1307 1.4177 1.8798
O 3.4451 -0.3901 1.5036
C -0.4405 0.1973 -1.2561
C 1.0259 -0.0596 0.7580
H 1.6935 0.3289 -1.2369
H 0.3794 -1.5625 -2.1666
H 0.9928 -1.1493 0.6555
H -1.7526 -2.2792 -3.1789
C 0.1339 0.3622 1.9486
C 0.8502 0.5993 -0.5976
C 1.3535 0.1469 2.8746
H 1.3924 -0.8857 3.2254